Calculated isomers (gas phase, 298.15 K, ±0.03 eV)

**C17H19N3O2S**

isomer                                               enthalpy above the lowest of these (eV)
CO[C@@]1(NC(=O)c2ccc3ccncc3c2)CN[C@@H]2CCS[C@@H]21   0.000
C[C@@H]1CCCN(C(=O)Oc2nscc2/N=C/c2ccccc2)C1           0.060
O=C(O[C@@H]1Sc2[nH]nnc2[C@H]2CCCCC[C@@H]12)c1ccccc1  0.620
OC[C@@H](NO)[C@H](CSc1cccc2ncccc12)c1cc[nH]c1        1.936

**C5H8N2O3S**

isomer                     enthalpy above the lowest of these (eV)
NC(=O)COC(=S)CC(N)=O       0.000
CS(=O)(=O)CNC(=O)CC#N      0.985
CS(=O)(=O)CC(=O)NCC#N      1.024
CS(=O)(=O)/N=C/C=C/C(N)=O  1.383
CC(=O)CNS(=O)(=O)CC#N      1.461
CC(=O)CS(=O)(=O)NCC#N      1.490
CS(=O)(=O)CN(C=O)CC#N      1.502
C#CCNC(=O)NS(C)(=O)=O      2.140
CC#CNC(=O)NS(C)(=O)=O      2.178
C#CCS(=O)(=O)NCC(N)=O      2.320
C#CCNS(=O)(=O)CC(N)=O      2.344
CS(=O)(=O)C/C(CC#N)=N\O    2.839